Geometry (computed, gas phase, Å, at the energy minimum)

CS(=O)(=O)[C@@H]1CC=CCC1, C7H12O2S

Rotational constants (GHz): 2.356, 0.804, 0.701

22
CS(=O)(=O)[C@@H]1CC=CCC1 C7H12O2S
H -0.1758 1.1205 1.4648
O 1.6557 -2.3963 0.2079
C -1.0774 -1.0468 -0.1870
C -0.0252 1.1632 0.3827
H 3.1735 -0.0621 -0.2556
O 0.9300 -1.1297 2.2185
H -1.7437 -0.6332 -2.2005
H -1.3458 2.8511 -0.1719
H 3.6200 -0.7674 1.3197
C -2.0427 -0.4007 -1.1742
H 2.7213 0.7720 1.2726
H -1.5123 -1.0467 0.8140
H 0.8473 1.7962 0.2094
C -2.1128 1.0874 -0.9949
C 2.8757 -0.1842 0.7822
H -3.0368 -0.8314 -1.0453
C 0.2223 -0.2455 -0.1452
S 1.3930 -1.1442 0.8591
H -2.9358 1.6111 -1.4648
C -1.2224 1.7815 -0.2846
H 0.6665 -0.2147 -1.1437
H -0.8745 -2.0800 -0.4631

CS(=O)(=O)[C@@H]1CCC=C[C@H]1C#N, C8H11NO2S

Rotational constants (GHz): 1.157, 0.775, 0.534

23
CS(=O)(=O)[C@@H]1CCC=C[C@H]1C#N C8H11NO2S
H -1.9239 0.3327 -1.3944
H -1.4653 1.5386 -0.1968
S 0.8115 0.6168 -1.7252
H -2.6358 -1.2305 0.3351
C 1.7558 -0.5849 1.2367
H 2.9423 -0.1557 -1.0177
C -2.3890 -0.2123 0.6489
C 2.3031 -0.3126 -1.8794
C 0.5457 0.2154 1.0115
H -0.1197 -1.1808 -0.5205
H 2.0591 -1.3638 -2.0055
N 2.6985 -1.2316 1.4115
H 0.0251 -0.0552 3.1442
H 2.7707 0.0748 -2.7823
C -1.5148 0.4662 -0.3960
H -2.3287 -0.4463 2.8581
O 1.1496 1.9630 -1.3567
H 0.8501 1.2666 1.0065
C -0.4141 -0.0370 2.1560
C -1.7180 -0.2470 1.9871
C -0.0969 -0.1025 -0.3463
H -3.3381 0.3187 0.7289
O 0.0328 0.3671 -2.9035

CS(=O)(=O)[C@@H]1CCC=C[C@H]1C(F)(F)F, C8H11F3O2S

Rotational constants (GHz): 0.795, 0.606, 0.408

25
CS(=O)(=O)[C@@H]1CCC=C[C@H]1C(F)(F)F C8H11F3O2S
S -1.3819 0.5883 1.4249
C -0.4107 -0.0641 0.0258
F 1.3540 1.8216 -1.2909
C 1.3058 -1.8845 -1.3738
H -0.7085 0.5203 -0.8484
O -2.6186 -0.1401 1.4564
H 2.9485 -0.8578 -0.5862
O -0.5396 0.6050 2.5862
H -2.4568 2.5775 1.8072
H 1.3237 -0.1454 1.3036
H -0.5440 -2.1001 0.6996
H 1.9391 -2.5216 -1.9774
C -0.1730 -2.1033 -1.4153
C 1.8724 -0.9557 -0.6070
C 1.1087 0.0309 0.2464
C -1.8150 2.2462 0.9937
C -0.8367 -1.5206 -0.1787
F 1.1924 2.3469 0.7893
H -1.9188 -1.5719 -0.2529
H -0.9345 2.8713 0.9208
H -0.5933 -1.6551 -2.3207
F 2.9922 1.4417 0.0582
H -0.3886 -3.1705 -1.4748
H -2.3777 2.2254 0.0645
C 1.6609 1.4155 -0.0505

CS(=O)(=O)[C@@H]1CCC=C[C@@H]1C1CC1, C10H16O2S

Rotational constants (GHz): 0.895, 0.711, 0.469

29
CS(=O)(=O)[C@@H]1CCC=C[C@@H]1C1CC1 C10H16O2S
H -0.1945 -0.6366 1.7974
H -0.9866 -1.4653 -1.7835
H 0.3537 -3.1699 -0.8523
H 2.0566 0.3128 2.1805
C -0.7849 0.7638 0.2972
C -0.1767 1.7381 -0.7059
C 1.3797 0.7576 1.4613
H 1.3300 -0.8627 -0.8484
H 1.3577 3.2561 -0.6609
H 1.6101 -2.3237 1.8458
H -0.5664 -2.7786 0.6719
S -2.2330 -0.0684 -0.3369
H -0.9615 2.2745 -1.2381
H -1.5172 0.0583 -2.5813
H 0.1125 3.4692 0.5452
C 0.3125 -2.6072 0.0692
C 0.2750 -0.1332 0.9478
H 2.5216 -2.6975 0.3150
H 0.4137 1.1856 -1.4401
C 1.5816 2.0142 1.0590
H -1.2569 1.3483 1.0954
O -2.5531 -1.1499 0.5523
H -2.6948 -1.2394 -2.2594
C 0.8791 -1.2132 0.0722
C -1.7904 -0.7481 -1.9068
O -3.2097 0.9541 -0.5912
H 2.4035 2.5761 1.4854
C 0.7253 2.7140 0.0442
C 1.6131 -2.3288 0.7651

CS(=O)(=O)[C@@H]1CCC=C[C@H]1C1CC1, C10H16O2S

Rotational constants (GHz): 0.992, 0.618, 0.481

29
CS(=O)(=O)[C@@H]1CCC=C[C@H]1C1CC1 C10H16O2S
C -2.1134 -0.9875 2.2770
H 0.1941 2.3522 0.4014
O -1.1648 -0.9986 -2.5358
C 0.9714 -0.5530 1.1247
H 2.9597 0.0029 1.4359
H 1.1231 -2.0371 -1.3197
H -3.5965 0.4675 1.4782
H -1.1992 0.9960 1.9671
H -3.0657 -0.7960 0.2765
H -0.7000 -1.3386 0.0662
H 2.2599 -0.7591 -1.8528
C -0.2961 0.6232 -0.7076
C -2.8497 -0.2544 1.1867
H 1.4401 -1.7901 -3.0582
C -1.4090 0.0598 1.4653
C 1.3535 -1.3057 -2.0877
H -1.3053 0.9974 -0.9030
H 2.5644 2.2175 0.4097
O 0.3884 0.8164 -3.2302
H 1.0339 -1.3566 1.8491
H 2.6260 1.1280 -0.9416
C -0.3645 -0.3718 0.4579
S -0.0046 -0.1888 -2.2822
H 0.6476 2.4636 -1.2942
H -2.3623 -0.7582 3.3013
C 0.6332 1.7997 -0.4324
H -1.8494 -2.0190 2.0928
C 2.0405 0.2158 0.9036
C 2.0448 1.3744 -0.0481

CS(=O)(=O)[C@@H]1CCC=C[C@@H]1C=O, C8H12O3S

Rotational constants (GHz): 1.180, 0.767, 0.553

24
CS(=O)(=O)[C@@H]1CCC=C[C@@H]1C=O C8H12O3S
C 1.6289 -0.0938 0.0705
C -1.0971 -0.4588 -1.6319
C -1.7085 2.3842 0.2930
H -1.8322 3.4374 0.0511
O 0.8055 2.8413 0.7735
C -0.4373 -2.0543 0.1020
H 0.9924 -3.4760 0.6296
C -0.8483 -0.6219 -0.1380
H 2.3388 0.6474 0.4341
H -1.8909 2.2197 1.3518
H -0.2138 -0.5212 -2.2850
C 0.2070 0.3261 0.4415
O -2.2076 -0.3325 -2.0866
C 0.7939 -2.4251 0.4593
H -1.2089 -2.8002 -0.0400
H 2.8357 -1.8697 0.2174
O 0.1464 2.0732 -1.4965
H 2.1306 -1.3749 1.7352
H 0.1064 0.3409 1.5297
C 1.9268 -1.4649 0.6642
S -0.0186 2.0249 -0.0697
H 1.7189 -0.1269 -1.0156
H -2.3557 1.7751 -0.3329
H -1.8126 -0.4499 0.3432